Geometry of O[C@H](CC(F)F)[C@H](O)c1ccco1, C8H10F2O3, calculated (isolated molecules, Å, at the energy minimum)

Rotational constants (GHz): 1.876, 0.374, 0.339

23
C8H10F2O3
H -1.874 0.796 0.709
C -0.327 -0.483 -0.673
O -1.631 0.066 1.290
C -1.267 -1.640 -2.680
H -2.323 -1.236 -0.888
H -0.216 2.099 2.563
C 0.662 1.674 2.112
O 1.975 0.290 0.951
H 0.684 -0.748 -0.986
F -2.143 -2.599 -3.084
H -1.084 -2.490 -0.756
H 3.814 1.182 1.285
H 2.382 2.988 2.751
H -1.498 -0.720 -3.210
H -0.211 -1.366 1.282
H -0.006 1.402 -1.076
C 2.765 1.258 1.498
C -0.367 -0.374 0.853
C 2.018 2.130 2.214
F -0.027 -2.047 -3.076
C 0.696 0.560 1.342
O -0.711 0.770 -1.239
C -1.312 -1.513 -1.183